# Conformers, computed (isolated molecules, atoms numbered as in the SMILES, hydrogens last, machine-learned potential, ±0.4 kJ/mol)

## c1cc2c(nn1)[C@H](O[C@]13CCCC[C@@H]1CCC3)CN2

| conformer | shape | energy above the lowest (kJ/mol) |
| --- | --- | --- |
| 1 | C4-C7-O8-C9 141°; C7-O8-C9-C10 -69°; O8 on C9 axial; C17 on C9 equatorial; C15 on C14 equatorial | 0.00 |
| 2 | C4-C7-O8-C9 133°; C7-O8-C9-C10 -71°; O8 on C9 axial; C17 on C9 equatorial; C15 on C14 equatorial | 0.06 |
| 3 | C4-C7-O8-C9 66°; C7-O8-C9-C10 -95°; O8 on C9 axial; C17 on C9 equatorial; C15 on C14 equatorial | 0.45 |
| 4 | C4-C7-O8-C9 75°; C7-O8-C9-C10 -105°; O8 on C9 axial; C17 on C9 equatorial; C15 on C14 equatorial | 6.63 |

## c1cc2c(nn1)[C@H](O[C@@]13CCCC[C@@H]1CCC3)CN2

| conformer | shape | energy above the lowest (kJ/mol) |
| --- | --- | --- |
| 1 | C4-C7-O8-C9 67°; C7-O8-C9-C10 42°; O8 on C9 axial; C17 on C9 equatorial; C15 on C14 axial | 0.00 |
| 2 | C4-C7-O8-C9 116°; C7-O8-C9-C10 72°; O8 on C9 axial; C17 on C9 equatorial; C15 on C14 axial | 2.20 |
| 3 | C4-C7-O8-C9 118°; C7-O8-C9-C10 180°; O8 on C9 axial; C17 on C9 equatorial; C15 on C14 axial | 4.66 |
| 4 | C4-C7-O8-C9 62°; C7-O8-C9-C10 45° | 14.96 |

## c1cc2c(nn1)[C@H]1CCC[C@H]1CC2

| conformer | shape | energy above the lowest (kJ/mol) |
| --- | --- | --- |
| 1 | differs in other angles | 0.00 |
| 2 | differs in other angles | 0.73 |